Enthalpies of homolysis, calculated (isolated molecules, 298.15 K, from a machine-learned potential, ±2 kJ/mol)

CC(C)(C)c1ccc(CF)cc1:

bond: radicals formed; enthalpy of homolysis (kJ/mol)
C-H: CC(C)(C)c1c[c]c(CF)cc1 + [H] (hydrogen atom); 469.6
C-H: CC(C)(C)c1[c]cc(CF)cc1 + [H] (hydrogen atom); 465.8
C-C: CC(C)(C)c1cc[c]cc1 + [CH2]F; 433.8
C-H: [CH2]C(C)(C)c1ccc(CF)cc1 + [H] (hydrogen atom); 426.7
C-F: [CH2]c1ccc(C(C)(C)C)cc1 + [F] (fluorine atom); 413.7
C-C: C[C](C)C (tert-butyl radical) + FCc1cc[c]cc1; 411.5
C-H: CC(C)(C)c1ccc([CH]F)cc1 + [H] (hydrogen atom); 364.3
C-C: [CH3] (methyl radical) + C[C](C)c1ccc(CF)cc1; 316.7

CC(C)(C)c1ccc(CN)cc1:

C-H: CC(C)(C)c1c[c]c(CN)cc1 + [H] (hydrogen atom); 469.1
C-H: CC(C)(C)c1[c]cc(CN)cc1 + [H] (hydrogen atom); 464.8
C-H: [CH2]C(C)(C)c1ccc(CN)cc1 + [H] (hydrogen atom); 426.9
N-H: CC(C)(C)c1ccc(C[NH])cc1 + [H] (hydrogen atom); 418.5
C-C: C[C](C)C (tert-butyl radical) + NCc1cc[c]cc1; 411.5
C-C: CC(C)(C)c1cc[c]cc1 + [CH2]N; 399.2
C-H: CC(C)(C)c1ccc([CH]N)cc1 + [H] (hydrogen atom); 336.0
C-C: [CH3] (methyl radical) + C[C](C)c1ccc(CN)cc1; 317.0
C-N: [CH2]c1ccc(C(C)(C)C)cc1 + [NH2] (amino radical); 305.0

CC(C)(C)c1ccc(O)cc1:

C-H: CC(C)(C)c1c[c]c(O)cc1 + [H] (hydrogen atom); 478.9
C-O: CC(C)(C)c1cc[c]cc1 + [OH] (hydroxyl radical); 466.0
C-H: CC(C)(C)c1[c]cc(O)cc1 + [H] (hydrogen atom); 465.8
C-H: [CH2]C(C)(C)c1ccc(O)cc1 + [H] (hydrogen atom); 426.7
C-C: C[C](C)C (tert-butyl radical) + Oc1cc[c]cc1; 413.6
O-H: CC(C)(C)c1ccc([O])cc1 + [H] (hydrogen atom); 360.5
C-C: [CH3] (methyl radical) + C[C](C)c1ccc(O)cc1; 316.8

CC(C)(C)c1ccc(P(=O)(O)O)cc1:

O-P: CC(C)(C)c1ccc([P](=O)O)cc1 + [OH] (hydroxyl radical); 501.7
O-H: CC(C)(C)c1ccc(P([O])(=O)O)cc1 + [H] (hydrogen atom); 477.4
C-H: CC(C)(C)c1c[c]c(P(=O)(O)O)cc1 + [H] (hydrogen atom); 472.3
C-H: CC(C)(C)c1[c]cc(P(=O)(O)O)cc1 + [H] (hydrogen atom); 466.6
C-P: CC(C)(C)c1cc[c]cc1 + O=[P](O)O; 433.4
C-H: [CH2]C(C)(C)c1ccc(P(=O)(O)O)cc1 + [H] (hydrogen atom); 428.4
C-C: C[C](C)C (tert-butyl radical) + O=P(O)(O)c1cc[c]cc1; 413.1
C-C: [CH3] (methyl radical) + C[C](C)c1ccc(P(=O)(O)O)cc1; 315.7